**Geometry (calculated, isolated molecules, Å, at the energy minimum)**

37
C11H23NO2
H -0.2369 -0.0850 2.2192
O -3.9870 1.2798 2.4255
C 0.0073 -2.5083 -1.6684
H 2.3514 -0.8558 -1.1534
H 0.3610 -0.3134 -2.9844
C -2.6727 -0.5091 1.4844
H -1.3518 -0.9130 -1.2569
H -2.7235 -1.3841 0.8278
C 1.9811 0.0628 -1.6207
H -4.3424 0.4469 0.5611
H 2.0183 2.1577 -1.2636
C -0.3985 0.1454 1.1563
C 0.0054 -1.0991 0.3751
H -0.0811 1.8765 -0.0565
H -4.7561 -0.5355 1.9751
H -0.5548 -3.2687 -1.1254
H 1.0676 -1.2839 0.5499
C 0.3535 1.4321 0.8381
H -0.5072 -1.9529 0.8256
H -3.2333 1.8038 2.1399
H 2.2372 0.4049 1.2106
H 0.1354 2.1269 1.6497
H -0.2571 -2.5789 -2.7234
H 0.0077 0.9182 -1.8148
C 0.4817 -0.0558 -1.9304
H 2.3515 2.1423 1.1576
O -1.7760 0.4612 0.9790
H 4.2560 0.4849 -0.4325
H -2.3519 -0.8323 2.4809
C 2.3963 1.2586 -0.7649
H 2.5367 0.1642 -2.5525
N 3.8584 1.3340 -0.8180
H 1.0675 -2.7510 -1.5729
C -4.0232 0.1579 1.5668
C 1.8711 1.2876 0.6766
C -0.2850 -1.1126 -1.1227
H 4.1933 2.0933 -0.2380
SMILES: C[C@@H]1CC[C@H](N)CC[C@@H](OCCO)C1

21
C6H13NS
H -3.0527 0.1339 0.9442
C 0.7837 -0.5564 0.5424
C 0.9248 0.0665 -0.8441
C 1.5548 -0.9249 -1.8136
H 2.5352 -1.2455 -1.4609
C -1.1884 0.9080 1.2332
H 0.1483 -0.1139 2.5506
H 0.1457 -1.4399 0.4636
H 0.9276 -1.8125 -1.9129
N -2.1292 -0.2054 1.1781
H -1.1091 -0.3308 -1.4455
H 1.7643 -0.8979 0.8812
H 1.5671 0.9495 -0.7661
H -2.1851 -0.6586 2.0826
H -1.4721 1.6809 1.9555
S -1.1944 1.7953 -0.3441
H 1.6773 -0.4868 -2.8043
C 0.2036 0.3952 1.5834
H -0.3329 0.9675 -2.3614
C -0.4302 0.5198 -1.3720
H 0.8618 1.2561 1.7102
SMILES: C[C@@H]1CC[C@H](N)SC1